Computed conformers (isolated molecules, atoms numbered as in the SMILES, hydrogens last, ±0.4 kJ/mol):

C[C@@]1(OC[C@@H]2CCCS[C@@H]2NN)N[C@H]2CCOC[C@@H]2CS1:

| conformer | shape | energy above the lowest (kJ/mol) |
| --- | --- | --- |
| 1 | C1-C2-O3-C4 65°; C2-O3-C4-C5 179°; O3-C4-C5-C6 53°; S9-C10-N11-N12 63°; C10-N11-N12-H36 84° | 0.0 |
| 2 | C1-C2-O3-C4 177°; C2-O3-C4-C5 -88°; O3-C4-C5-C6 -70°; S9-C10-N11-N12 54°; C10-N11-N12-H36 -33° | 6.4 |
| 3 | C1-C2-O3-C4 -62°; C2-O3-C4-C5 -157°; O3-C4-C5-C6 59°; S9-C10-N11-N12 71°; C10-N11-N12-H36 -77°; hydrogen bond N11-H···O3 2.05 Å | 14.0 |
| 4 | C1-C2-O3-C4 68°; C2-O3-C4-C5 -166°; O3-C4-C5-C6 56°; S9-C10-N11-N12 -71°; C10-N11-N12-H36 77° | 14.0 |
| 5 | C1-C2-O3-C4 52°; C2-O3-C4-C5 162°; O3-C4-C5-C6 61°; S9-C10-N11-N12 169°; C10-N11-N12-H36 93° | 20.7 |

O=C(O)CC[C@@H](O)c1ccco1:

| conformer | shape | energy above the lowest (kJ/mol) |
| --- | --- | --- |
| 1 | O1-C2-O3-H13 -1°; O1-C2-C4-C5 -6°; C2-C4-C5-C6 84°; C4-C5-C6-O7 -55°; C5-C6-O7-H19 -26°; hydrogen bond O7-H···O1 1.98 Å | 0.0 |
| 2 | O1-C2-O3-H13 1°; O1-C2-C4-C5 2°; C2-C4-C5-C6 -84°; C4-C5-C6-O7 53°; C5-C6-O7-H19 33°; hydrogen bond O7-H···O1 2.05 Å | 2.6 |
| 3 | O1-C2-O3-H13 0°; O1-C2-C4-C5 -4°; C2-C4-C5-C6 -66°; C4-C5-C6-O7 -178°; C5-C6-O7-H19 70° | 5.8 |
| 4 | O1-C2-O3-H13 4°; O1-C2-C4-C5 -122°; C2-C4-C5-C6 63°; C4-C5-C6-O7 -65°; C5-C6-O7-H19 165° | 9.2 |

CC(=O)O/C=C(/C(C)C)C1CC1:

| conformer | shape | energy above the lowest (kJ/mol) |
| --- | --- | --- |
| 1 | C1-C2-O4-C5 -179°; C2-O4-C5-C6 -179°; C5-C6-C7-C8 5°; C5-C6-C10-C11 -124° | 0.0 |
| 2 | C1-C2-O4-C5 178°; C2-O4-C5-C6 178°; C5-C6-C7-C8 -14°; C5-C6-C10-C11 -39° | 1.9 |
| 3 | C1-C2-O4-C5 -178°; C2-O4-C5-C6 -179°; C5-C6-C7-C8 -116°; C5-C6-C10-C11 34° | 2.2 |

C=C/C(=N\c1ccccc1)c1ccccc1:

| conformer | shape | energy above the lowest (kJ/mol) |
| --- | --- | --- |
| 1 | C1-C2-C3-N4 -154°; C3-N4-C5-C6 63°; C2-C3-C11-C12 -145° | 0.0 |
| 2 | C1-C2-C3-N4 45°; C3-N4-C5-C6 66°; C2-C3-C11-C12 -159° | 7.5 |

CC(C)c1ccc(Cc2ccccc2)nc1:

| conformer | shape | energy above the lowest (kJ/mol) |
| --- | --- | --- |
| 1 | C1-C2-C4-C5 -58°; C6-C7-C8-C9 -18°; C7-C8-C9-C10 101° | 0.0 |
| 2 | C1-C2-C4-C5 62°; C6-C7-C8-C9 65°; C7-C8-C9-C10 64° | 0.2 |
| 3 | C1-C2-C4-C5 62°; C6-C7-C8-C9 -39°; C7-C8-C9-C10 115° | 0.3 |
| 4 | C1-C2-C4-C5 106°; C6-C7-C8-C9 59°; C7-C8-C9-C10 65° | 2.6 |
| 5 | C1-C2-C4-C5 59°; C6-C7-C8-C9 -107°; C7-C8-C9-C10 -140° | 3.9 |

CC(C)COC(=O)OCc1ccco1:

| conformer | shape | energy above the lowest (kJ/mol) |
| --- | --- | --- |
| 1 | C1-C2-C4-O5 -60°; C2-C4-O5-C6 -82°; C4-O5-C6-O7 -2°; O5-C6-O8-C9 -176°; C6-O8-C9-C10 81° | 0.0 |
| 2 | C1-C2-C4-O5 175°; C2-C4-O5-C6 176°; C4-O5-C6-O7 0°; O5-C6-O8-C9 176°; C6-O8-C9-C10 -81° | 0.6 |
| 3 | C1-C2-C4-O5 62°; C2-C4-O5-C6 177°; C4-O5-C6-O7 0°; O5-C6-O8-C9 176°; C6-O8-C9-C10 -81° | 1.8 |
| 4 | C1-C2-C4-O5 61°; C2-C4-O5-C6 101°; C4-O5-C6-O7 5°; O5-C6-O8-C9 174°; C6-O8-C9-C10 -79° | 2.0 |
| 5 | C1-C2-C4-O5 -177°; C2-C4-O5-C6 84°; C4-O5-C6-O7 2°; O5-C6-O8-C9 -179°; C6-O8-C9-C10 -179° | 4.0 |